# Geometry and vibrations (calculated, gas phase, Å, at the energy minimum)

## CC[C@@H]1C[C@@H](N)CO1, C6H13NO

Vibrational wavenumbers, cm⁻¹: 48, 94, 130, 194, 240, 269, 361, 392, 435, 468, 624, 744, 773, 860, 862, 886, 929, 953, 976, 1025, 1044, 1060, 1076, 1152, 1155, 1172, 1202, 1209, 1262, 1292, 1306, 1349, 1364, 1374, 1391, 1406, 1415, 1428, 1479, 1484, 1505, 1517, 1521, 1658, 3008, 3011, 3030, 3030, 3042, 3051, 3074, 3076, 3112, 3114, 3133, 3501, 3588
Zero-point energy: 501.6 kJ/mol
Entropy at 298.15 K (vibrations below 60 cm^-1 counted as 60): 381.9 J/(mol K)
Rotational constants (GHz): 4.318, 1.269, 1.157

21
CC[C@@H]1C[C@@H](N)CO1
H 0.97 -1.70 -0.14
N 2.09 1.28 0.94
C 1.11 -0.62 -0.21
H 2.99 1.22 0.48
H -3.15 -0.48 -2.24
H 0.01 -0.78 2.52
H 0.12 0.99 2.43
C -1.16 -0.65 -1.41
H -2.99 0.15 -0.60
H -2.36 1.07 -1.96
H 1.83 -0.40 -1.00
H -0.65 -0.71 -2.38
C -0.23 0.06 -0.44
C -2.50 0.06 -1.56
H 2.25 1.73 1.84
H -0.07 1.09 -0.76
H 2.19 -0.73 1.68
C 0.18 0.07 1.85
H -1.31 -1.67 -1.05
O -0.84 0.06 0.86
C 1.52 -0.05 1.14

## FC(F)N1CC1, C3H5F2N

Vibrational wavenumbers, cm⁻¹: 99, 263, 286, 486, 532, 670, 812, 843, 930, 1038, 1059, 1093, 1131, 1144, 1151, 1196, 1204, 1350, 1384, 1415, 1494, 1528, 3131, 3145, 3152, 3239, 3253
Zero-point energy: 221.5 kJ/mol
Entropy at 298.15 K (vibrations below 60 cm^-1 counted as 60): 313.8 J/(mol K)
Rotational constants (GHz): 6.741, 3.042, 2.607

11
FC(F)N1CC1
H 1.07 -1.81 0.67
C 0.95 0.42 0.63
H -2.00 -0.49 -0.66
N -0.36 -0.21 0.57
C 0.80 -0.95 0.07
H 1.15 1.21 -0.08
F -1.91 1.35 0.11
H 1.34 0.56 1.62
H 0.90 -1.05 -1.00
F -0.67 0.70 -1.55
C -1.27 0.27 -0.39